## Calculated tautomers (isolated molecules, 298.15 K, ±3 kJ/mol)

tautomer A	tautomer B	ΔH (A to B) (kJ/mol)	ΔG (A to B) (kJ/mol)	B at equilibrium (%)
COC(O)(C=C(O)O)CS	COC(O)(CS)CC(=O)O	-77.9	-77.8	>99
NCCC(O)=Nc1cccc(C=O)c1	NCCC(=O)Nc1cccc(C=O)c1	-47.9	-48.9	>99
NCC=C(O)Nc1cccc(C=O)c1	NCCC(=O)Nc1cccc(C=O)c1	-88.5	-89.3	>99